Conformers, computed (gas phase, atoms numbered as in the SMILES, hydrogens last, from a machine-learned potential, ±0.4 kJ/mol)

CC(=O)NCC(=N)CC(=O)O:

conformer	shape	energy above the lowest (kJ/mol)
1	C1-C2-N4-C5 175°; C2-N4-C5-C6 -83°; N4-C5-C6-N7 72°; C5-C6-C8-C9 57°; C6-C8-C9-O10 -8°; hydrogen bond N4-H···O10 2.27 Å	0.0
2	C1-C2-N4-C5 -173°; C2-N4-C5-C6 82°; N4-C5-C6-N7 -72°; C5-C6-C8-C9 -58°; C6-C8-C9-O10 11°; hydrogen bond N4-H···O10 2.28 Å	0.2
3	C1-C2-N4-C5 176°; C2-N4-C5-C6 -96°; N4-C5-C6-N7 -139°; C5-C6-C8-C9 -87°; C6-C8-C9-O10 6°	2.7
4	C1-C2-N4-C5 178°; C2-N4-C5-C6 -173°; N4-C5-C6-N7 3°; C5-C6-C8-C9 90°; C6-C8-C9-O10 -86°	3.2
5	C1-C2-N4-C5 -172°; C2-N4-C5-C6 84°; N4-C5-C6-N7 113°; C5-C6-C8-C9 88°; C6-C8-C9-O10 -3°	3.4

CC(=O)NCC(=N)CN:

conformer	shape	energy above the lowest (kJ/mol)
1	C1-C2-N4-C5 -178°; C2-N4-C5-C6 177°; N4-C5-C6-N7 -2°; C5-C6-C8-N9 171°; C6-C8-N9-H19 157°; hydrogen bond N7-H···N9 2.23 Å	0.0
2	C1-C2-N4-C5 -176°; C2-N4-C5-C6 174°; N4-C5-C6-N7 -3°; C5-C6-C8-N9 169°; C6-C8-N9-H19 -84°; hydrogen bond N7-H···N9 2.22 Å	0.2
3	C1-C2-N4-C5 -180°; C2-N4-C5-C6 179°; N4-C5-C6-N7 0°; C5-C6-C8-N9 -180°; C6-C8-N9-H19 61°	3.8

CC(=O)NCC(=N)N(C)C:

conformer	shape	energy above the lowest (kJ/mol)
1	C1-C2-N4-C5 178°; C2-N4-C5-C6 -176°; N4-C5-C6-N7 3°; C5-C6-N8-C9 -174°	0.0
2	C1-C2-N4-C5 -177°; C2-N4-C5-C6 125°; N4-C5-C6-N7 119°; C5-C6-N8-C9 -179°	7.2
3	C1-C2-N4-C5 178°; C2-N4-C5-C6 112°; N4-C5-C6-N7 -9°; C5-C6-N8-C9 175°	7.6
4	C1-C2-N4-C5 -179°; C2-N4-C5-C6 126°; N4-C5-C6-N7 100°; C5-C6-N8-C9 174°	7.6

CC(=O)NCC(=N)O:

conformer	shape	energy above the lowest (kJ/mol)
1	C1-C2-N4-C5 -177°; C2-N4-C5-C6 -76°; N4-C5-C6-N7 -118°; C5-C6-O8-H16 -3°; hydrogen bond O8-H···O3 1.78 Å	0.0
2	C1-C2-N4-C5 178°; C2-N4-C5-C6 100°; N4-C5-C6-N7 -6°; C5-C6-O8-H16 178°	9.3
3	C1-C2-N4-C5 176°; C2-N4-C5-C6 -80°; N4-C5-C6-N7 81°; C5-C6-O8-H16 177°	13.9
4	C1-C2-N4-C5 180°; C2-N4-C5-C6 180°; N4-C5-C6-N7 1°; C5-C6-O8-H16 -180°	15.4
5	C1-C2-N4-C5 -180°; C2-N4-C5-C6 -179°; N4-C5-C6-N7 0°; C5-C6-O8-H16 0°	15.5